Electron affinities of radicals (computed, isolated molecules, 298.15 K, from a machine-learned potential, ±0.5 kcal/mol)

radical,anion,electron affinity (kcal/mol)
CC(=O)CCC(O)[C](O)C(N)=O,CC(=O)CCC(O)[C-](O)C(N)=O,32.7
Cc1c(C#CCl)cc(C([NH])O)c(C)c1O,Cc1c(C#CCl)cc(C([NH-])O)c(C)c1O,44.3
Cc1c(C#CCl)cc(C(N)O)c(C)c1[O],Cc1c(C#CCl)cc(C(N)O)c(C)c1[O-],59.6
Cc1c(C#CCl)cc(C(N)[O])c(C)c1O,Cc1c(C#CCl)cc(C(N)[O-])c(C)c1O,60.6
CC(=O)[CH]CC(O)C(O)C(N)=O,CC(=O)[CH-]CC(O)C(O)C(N)=O,60.8
[CH2]C(=O)CCC(O)C(O)C(N)=O,[CH2-]C(=O)CCC(O)C(O)C(N)=O,66.7
CC(=O)CCC([O])C(O)C(N)=O,CC(=O)CCC([O-])C(O)C(N)=O,74.2
CC(=O)CCC(O)C([O])C(N)=O,CC(=O)CCC(O)C([O-])C(N)=O,74.4
CC(=O)CCC(O)C(O)C([NH])=O,CC(=O)CCC(O)C(O)C([NH-])=O,84.4